Conformers, calculated (isolated molecules, atoms numbered as in the SMILES, hydrogens last, machine-learned potential, ±0.1 kcal/mol):

C[P@](CC#CC(C)(C)CCCO)[C@@H]1S[C@H](C#N)Cc2nnccc21

| conformer | shape | energy above the lowest (kcal/mol) |
| --- | --- | --- |
| 1 | C1-P2-C3-C4 -42°; C5-C6-C9-C10 74°; C6-C9-C10-C11 -58°; C9-C10-C11-O12 -54°; C10-C11-O12-H42 71° | 0.00 |
| 2 | C1-P2-C3-C4 173°; C5-C6-C9-C10 -73°; C6-C9-C10-C11 70°; C9-C10-C11-O12 -81°; C10-C11-O12-H42 70° | 1.65 |
| 3 | C1-P2-C3-C4 -53°; C5-C6-C9-C10 62°; C6-C9-C10-C11 -172°; C9-C10-C11-O12 -178°; C10-C11-O12-H42 -179° | 1.97 |
| 4 | C1-P2-C3-C4 -52°; C5-C6-C9-C10 -61°; C6-C9-C10-C11 172°; C9-C10-C11-O12 177°; C10-C11-O12-H42 62° | 2.10 |
| 5 | C1-P2-C3-C4 -63°; C5-C6-C9-C10 57°; C6-C9-C10-C11 -177°; C9-C10-C11-O12 -62°; C10-C11-O12-H42 -174° | 3.38 |

C[P@](CC#C[C@H]1CO[C@H](C(F)(F)F)C1)[C@@]12CCC[C@@H]1NCNC2

| conformer | shape | energy above the lowest (kcal/mol) |
| --- | --- | --- |
| 1 | C1-P2-C3-C4 174°; O8-C9-C10-F11 -179°; C1-P2-C15-C16 43°; P2 on C15 axial; C16 on C15 equatorial; C18 on C19 axial; hydrogen bond N20-H···O8 2.30 Å | 0.00 |
| 2 | C1-P2-C3-C4 169°; O8-C9-C10-F11 61°; C1-P2-C15-C16 -71°; P2 on C15 axial; C16 on C15 equatorial; C18 on C19 axial | 0.20 |
| 3 | C1-P2-C3-C4 -171°; O8-C9-C10-F11 175°; C1-P2-C15-C16 -166°; P2 on C15 equatorial; C16 on C15 axial; C18 on C19 equatorial | 1.08 |
| 4 | C1-P2-C3-C4 -32°; O8-C9-C10-F11 -66°; C1-P2-C15-C16 -173°; P2 on C15 equatorial; C16 on C15 axial; C18 on C19 equatorial | 1.38 |
| 5 | C1-P2-C3-C4 75°; O8-C9-C10-F11 56°; C1-P2-C15-C16 -174°; P2 on C15 equatorial; C16 on C15 axial; C18 on C19 equatorial | 1.67 |